Computed proton affinities (gas phase, 298.15 K, from a machine-learned potential, ±0.6 kcal/mol)

**N#CC1CCC(=O)C([N+](=O)[O-])C1**

{"ion_formed": "N#CC1CCC(=[OH+])C([N+](=O)[O-])C1", "atom": "O", "proton_affinity_kcal_per_mol": 187.6}
{"ion_formed": "[NH+]#CC1CCC(=O)C([N+](=O)[O-])C1", "atom": "N", "proton_affinity_kcal_per_mol": 186.7}

**COP(=O)(OC)Oc1ccc(C=O)cc1**

{"ion_formed": "COP(=[OH+])(OC)Oc1ccc(C=O)cc1", "atom": "O", "proton_affinity_kcal_per_mol": 208.1}
{"ion_formed": "COP(=O)(OC)Oc1ccc(C=[OH+])cc1", "atom": "O", "proton_affinity_kcal_per_mol": 205.2}
{"ion_formed": "COP(=O)(Oc1ccc(C=O)cc1)[OH+]C", "atom": "O", "proton_affinity_kcal_per_mol": 178.5}
{"ion_formed": "COP(=O)(OC)[OH+]c1ccc(C=O)cc1", "atom": "O", "proton_affinity_kcal_per_mol": 178.0}